Calculated conformers (gas phase, atoms numbered as in the SMILES, hydrogens last, ±0.4 kJ/mol)

N#Cn1ccc(N[C@]23N[C@@H]2CC[C@](F)(C(F)(F)F)S3)n1:

conformer: shape, energy above the lowest (kJ/mol)
1: C5-C6-N7-C8 46°; C6-N7-C8-N9 -60°; C12-C13-C15-F16 -60°, 0.0
2: C5-C6-N7-C8 41°; C6-N7-C8-N9 -13°; C12-C13-C15-F16 179°, 2.1
3: C5-C6-N7-C8 175°; C6-N7-C8-N9 -95°; C12-C13-C15-F16 -59°, 2.4
4: C5-C6-N7-C8 -33°; C6-N7-C8-N9 -93°; C12-C13-C15-F16 -60°, 5.9
5: C5-C6-N7-C8 -70°; C6-N7-C8-N9 -112°; C12-C13-C15-F16 -61°, 7.0

N#Cn1ccc(N[C@]23N[C@@H]2CC[C@@](F)(C(F)(F)F)S3)n1:

1: C5-C6-N7-C8 26°; C6-N7-C8-N9 -80°; C12-C13-C15-F16 -176°; N7 on C8 axial; N9 on C8 equatorial; N9 on C10 equatorial; F14 on C13 axial; C15 on C13 equatorial, 0.0
2: C5-C6-N7-C8 36°; C6-N7-C8-N9 -68°; C12-C13-C15-F16 64°; N7 on C8 axial; N9 on C8 equatorial; N9 on C10 equatorial; F14 on C13 axial; C15 on C13 equatorial, 0.7
3: C5-C6-N7-C8 -159°; C6-N7-C8-N9 -72°; C12-C13-C15-F16 -175°; N7 on C8 axial; N9 on C8 equatorial; N9 on C10 equatorial; F14 on C13 axial; C15 on C13 equatorial, 2.1
4: C5-C6-N7-C8 40°; C6-N7-C8-N9 -12°; C12-C13-C15-F16 -178°, 9.9
5: C5-C6-N7-C8 -34°; C6-N7-C8-N9 -90°; C12-C13-C15-F16 -178°, 13.6

C/N=C(/Cl)CC(=O)O:

1: N2-C3-C5-C6 -87°; C3-C5-C6-O7 19°; C5-C6-O8-H14 -178°, 0.0
2: N2-C3-C5-C6 79°; C3-C5-C6-O7 -126°; C5-C6-O8-H14 180°, 3.5
3: N2-C3-C5-C6 95°; C3-C5-C6-O7 -122°; C5-C6-O8-H14 -4°, 11.7
4: N2-C3-C5-C6 -84°; C3-C5-C6-O7 -178°; C5-C6-O8-H14 -2°, 20.3
5: N2-C3-C5-C6 -87°; C3-C5-C6-O7 25°; C5-C6-O8-H14 5°, 22.5

14
C/N=C(/Cl)CC(=O)O conformer 1, 0.0 kJ/mol
C 1.54 -0.07 1.39
N 0.64 -1.21 1.26
C -0.10 -1.27 0.25
Cl -1.21 -2.61 0.11
C -0.19 -0.32 -0.91
C -1.15 0.81 -0.63
O -1.53 1.16 0.45
O -1.52 1.42 -1.78
H 2.30 -0.08 0.61
H 2.03 -0.13 2.35
H 0.99 0.87 1.34
H -0.49 -0.84 -1.82
H 0.79 0.13 -1.10
H -2.10 2.15 -1.52

14
C/N=C(/Cl)CC(=O)O conformer 2, 3.5 kJ/mol
C -1.39 0.21 1.40
N -1.18 -1.06 0.71
C -0.55 -1.05 -0.37
Cl -0.28 -2.57 -1.18
C 0.03 0.14 -1.09
C 1.34 0.60 -0.49
O 1.58 1.71 -0.12
O 2.23 -0.41 -0.42
H -1.98 0.89 0.79
H -0.45 0.70 1.65
H -1.94 0.02 2.32
H -0.66 0.98 -1.03
H 0.21 -0.11 -2.13
H 3.04 -0.04 -0.04

14
C/N=C(/Cl)CC(=O)O conformer 3, 11.7 kJ/mol
C -0.43 -0.21 2.09
N -0.06 -1.23 1.12
C -0.11 -1.00 -0.10
Cl 0.42 -2.30 -1.18
C -0.52 0.24 -0.85
C 0.66 1.13 -1.21
O 0.74 2.28 -0.86
O 1.63 0.57 -1.96
H 0.36 -0.16 2.83
H -1.34 -0.53 2.60
H -0.57 0.79 1.67
H -1.02 -0.06 -1.77
H -1.20 0.84 -0.26
H 1.44 -0.36 -2.11

14
C/N=C(/Cl)CC(=O)O conformer 4, 20.3 kJ/mol
C 1.41 -1.28 0.25
N 0.02 -1.62 -0.06
C -0.73 -0.72 -0.53
Cl -2.39 -1.15 -0.86
C -0.41 0.72 -0.80
C -0.55 1.65 0.40
O -0.36 2.83 0.29
O -0.88 1.11 1.58
H 1.82 -2.05 0.89
H 1.52 -0.31 0.74
H 1.99 -1.26 -0.68
H 0.62 0.81 -1.14
H -1.05 1.11 -1.58
H -1.02 0.16 1.50